## Conformers (computed, gas phase, atoms numbered as in the SMILES, hydrogens last, machine-learned potential, ±0.1 kcal/mol)

### FC(F)[C@@H]1C=C1c1ccc(Cl)cc1

conformer: shape | energy above the lowest (kcal/mol)
- 1: F1-C2-C4-C5 -93°; C5-C6-C7-C8 1° | 0.00
- 2: F1-C2-C4-C5 30°; C5-C6-C7-C8 4° | 0.66
- 3: F1-C2-C4-C5 -87°; C5-C6-C7-C8 176° | 1.41

### C#CC/C=C/C=C/Oc1ccccc1

- 1: C2-C3-C4-C5 0°; C4-C5-C6-C7 180°; C6-C7-O8-C9 153°; C7-O8-C9-C10 -29° | 0.00
- 2: C2-C3-C4-C5 124°; C4-C5-C6-C7 -179°; C6-C7-O8-C9 153°; C7-O8-C9-C10 153° | 0.68
- 3: C2-C3-C4-C5 124°; C4-C5-C6-C7 179°; C6-C7-O8-C9 150°; C7-O8-C9-C10 -31° | 0.71
- 4: C2-C3-C4-C5 -122°; C4-C5-C6-C7 -179°; C6-C7-O8-C9 155°; C7-O8-C9-C10 -28° | 0.72

### C#CC/C=C\C=C/Oc1ccccc1

- 1: C2-C3-C4-C5 -119°; C4-C5-C6-C7 -178°; C6-C7-O8-C9 -152°; C7-O8-C9-C10 30° | 0.00
- 2: C2-C3-C4-C5 -133°; C4-C5-C6-C7 -178°; C6-C7-O8-C9 -154°; C7-O8-C9-C10 28° | 0.03
- 3: C2-C3-C4-C5 -125°; C4-C5-C6-C7 179°; C6-C7-O8-C9 155°; C7-O8-C9-C10 -30° | 0.03